# Isomers, calculated (gas phase, 298.15 K)

## C12H23NO2S2 (±0.3 kcal/mol)

isomer	relative enthalpy (kcal/mol)
CS[C@H]1CC[C@H]2NCCC[C@@]2(S(C)(=O)=O)CC1	0.0
CS[C@H]1CC[C@@H]2NCCC[C@]2(S(C)(=O)=O)CC1	1.3
CS[C@H]1CC[C@@H]2NCCC[C@@]2(S(C)(=O)=O)CC1	2.0
CS[C@H]1CC[C@H]2NCCC[C@]2(S(C)(=O)=O)CC1	3.1

## C5H12N4O (±0.5 kcal/mol)

isomer	relative enthalpy (kcal/mol)
NC(=O)N1CCN(N)CC1	0.0
C/C(=N/O)N1CC[C@H]1NN	63.7

## C7H13NO3 (±0.5 kcal/mol)

isomer	relative enthalpy (kcal/mol)
O=[N+]([O-])[C@H]1CCC[C@@H](CO)C1	0.0
O=NO[C@H]1CCC[C@@H](CO)C1	1.3

## C5H10N6OS (±0.2 kcal/mol)

isomer	relative enthalpy (kcal/mol)
CN(C)c1nc(N(N)/C=N/O)ns1	0.0
CN(C)c1nc(N(N)/C=N\O)ns1	0.4